Electron affinities of radicals, computed (gas phase, 298.15 K, from a machine-learned potential, ±0.02 eV)

radical	anion	electron affinity (eV)
CCCC(C)[CH]C(C)=O	CCCC(C)[CH-]C(C)=O	1.824
[CH2]C(=O)CC(C)CCC	[CH2-]C(=O)CC(C)CCC	1.939